**Reaction enthalpies from bond strengths (computed, isolated molecules, 298.15 K, bond dissociation enthalpies in kcal/mol, machine-learned potential, ±0.5 kcal/mol)**

CCOC(=O)CC#N + OO -> N#CO + CCOC(=O)CO; broken C-C in CCOC(=O)CC#N 113.2, O-O in OO 50.1; formed C-O in N#CO 117.6, C-O in CCOC(=O)CO 91.1; ΔH 163.3 - 208.7 = -45.4 kcal/mol

CCOC(=O)CC(=O)OO + ClCl -> CC(Cl)OC(=O)CC(=O)OO + Cl; broken C-H in CCOC(=O)CC(=O)OO 98.6, Cl-Cl in ClCl 57.8; formed C-Cl in CC(Cl)OC(=O)CC(=O)OO 83.4, H-Cl in Cl 103.0; ΔH 156.4 - 186.4 = -30.0 kcal/mol